Bonds broken and formed, calculated (gas phase, 298.15 K, bond dissociation enthalpies in kJ/mol, from a machine-learned potential, ±2 kJ/mol)

CS(=O)(=O)c1nc(C(N)=O)c[nH]1 + OO (hydrogen peroxide) -> CS(=O)(=O)O + NC(=O)c1c[nH]c(O)n1
Broken: S-C in CS(=O)(=O)c1nc(C(N)=O)c[nH]1 353.2, O-O in OO (hydrogen peroxide) 209.5
Formed: S-O in CS(=O)(=O)O 378.3, C-O in NC(=O)c1c[nH]c(O)n1 499.6
ΔH = 562.7 - 877.9 = -315.2 kJ/mol